**Effects of one substituent, calculated (isolated molecules, 298.15 K, ±2 kJ/mol)**

Bond dissociation enthalpy:

substituent: molecule | product | bond dissociation enthalpy (kJ/mol)
hydroxy: CN(C)C(O)NC(=O)c1ccccc1 | CN(C)C(O)NC(=O)c1c[c]ccc1 + [H] | 472.1
acetamido: CC(=O)NC(NC(=O)c1ccccc1)N(C)C | CC(=O)NC(NC(=O)c1c[c]ccc1)N(C)C + [H] | 472.1
methyl: CC(NC(=O)c1ccccc1)N(C)C | CC(NC(=O)c1c[c]ccc1)N(C)C + [H] | 471.7
trifluoromethyl: CN(C)C(NC(=O)c1ccccc1)C(F)(F)F | CN(C)C(NC(=O)c1c[c]ccc1)C(F)(F)F + [H] | 472.5
cyano: CN(C)C(C#N)NC(=O)c1ccccc1 | CN(C)C(C#N)NC(=O)c1c[c]ccc1 + [H] | 472.9
ethyl: CCC(NC(=O)c1ccccc1)N(C)C | CCC(NC(=O)c1c[c]ccc1)N(C)C + [H] | 472.1
methylsulfonyl: CN(C)C(NC(=O)c1ccccc1)S(C)(=O)=O | CN(C)C(NC(=O)c1c[c]ccc1)S(C)(=O)=O + [H] | 471.9
aminomethyl: CN(C)C(CN)NC(=O)c1ccccc1 | CN(C)C(CN)NC(=O)c1c[c]ccc1 + [H] | 471.4
methoxy: COC(NC(=O)c1ccccc1)N(C)C | COC(NC(=O)c1c[c]ccc1)N(C)C + [H] | 471.8
vinyl: C=CC(NC(=O)c1ccccc1)N(C)C | C=CC(NC(=O)c1c[c]ccc1)N(C)C + [H] | 472.1
ethynyl: C#CC(NC(=O)c1ccccc1)N(C)C | C#CC(NC(=O)c1c[c]ccc1)N(C)C + [H] | 472.3
fluoro: CN(C)C(F)NC(=O)c1ccccc1 | CN(C)C(F)NC(=O)c1c[c]ccc1 + [H] | 472.5
formyl: CN(C)C(C=O)NC(=O)c1ccccc1 | CN(C)C(C=O)NC(=O)c1c[c]ccc1 + [H] | 472.0
H: CN(C)CNC(=O)c1ccccc1 | CN(C)CNC(=O)c1c[c]ccc1 + [H] | 471.8
nitro: CN(C)C(NC(=O)c1ccccc1)[N+](=O)[O-] | CN(C)C(NC(=O)c1c[c]ccc1)[N+](=O)[O-] + [H] | 472.9
amino: CN(C)C(N)NC(=O)c1ccccc1 | CN(C)C(N)NC(=O)c1c[c]ccc1 + [H] | 472.0
methylthio: CSC(NC(=O)c1ccccc1)N(C)C | CSC(NC(=O)c1c[c]ccc1)N(C)C + [H] | 471.9
acetyl: CC(=O)C(NC(=O)c1ccccc1)N(C)C | CC(=O)C(NC(=O)c1c[c]ccc1)N(C)C + [H] | 472.2
hydroxymethyl: CN(C)C(CO)NC(=O)c1ccccc1 | CN(C)C(CO)NC(=O)c1c[c]ccc1 + [H] | 472.3
bromo: CN(C)C(Br)NC(=O)c1ccccc1 | CN(C)C(Br)NC(=O)c1c[c]ccc1 + [H] | 472.8

dimethylamino: CC(=O)NCCc1cccc(N(C)C)c1 | CC(=O)NCCc1c[c]cc(N(C)C)c1 + [H] | 469.1
amino: CC(=O)NCCc1cccc(N)c1 | CC(=O)NCCc1c[c]cc(N)c1 + [H] | 470.2
vinyl: C=Cc1cccc(CCNC(C)=O)c1 | C=Cc1c[c]cc(CCNC(C)=O)c1 + [H] | 470.8
tert-butyl: CC(=O)NCCc1cccc(C(C)(C)C)c1 | CC(=O)NCCc1c[c]cc(C(C)(C)C)c1 + [H] | 469.5
hydroxymethyl: CC(=O)NCCc1cccc(CO)c1 | CC(=O)NCCc1c[c]cc(CO)c1 + [H] | 470.9
hydroxy: CC(=O)NCCc1cccc(O)c1 | CC(=O)NCCc1c[c]cc(O)c1 + [H] | 471.1
bromo: CC(=O)NCCc1cccc(Br)c1 | CC(=O)NCCc1c[c]cc(Br)c1 + [H] | 471.4
acetoxy: CC(=O)NCCc1cccc(OC(C)=O)c1 | CC(=O)NCCc1c[c]cc(OC(C)=O)c1 + [H] | 472.4
H: CC(=O)NCCc1ccccc1 | CC(=O)NCCc1c[c]ccc1 + [H] | 470.8
acetamido: CC(=O)NCCc1cccc(NC(C)=O)c1 | CC(=O)NCCc1c[c]cc(NC(C)=O)c1 + [H] | 471.7
phenyl: CC(=O)NCCc1cccc(-c2ccccc2)c1 | CC(=O)NCCc1c[c]cc(-c2ccccc2)c1 + [H] | 470.4
carboxy: CC(=O)NCCc1cccc(C(=O)O)c1 | CC(=O)NCCc1c[c]cc(C(=O)O)c1 + [H] | 472.4
formyl: CC(=O)NCCc1cccc(C=O)c1 | CC(=O)NCCc1c[c]cc(C=O)c1 + [H] | 472.5
methyl: CC(=O)NCCc1cccc(C)c1 | CC(=O)NCCc1c[c]cc(C)c1 + [H] | 470.3
chloro: CC(=O)NCCc1cccc(Cl)c1 | CC(=O)NCCc1c[c]cc(Cl)c1 + [H] | 471.9
ethyl: CCc1cccc(CCNC(C)=O)c1 | CCc1c[c]cc(CCNC(C)=O)c1 + [H] | 470.1
aminomethyl: CC(=O)NCCc1cccc(CN)c1 | CC(=O)NCCc1c[c]cc(CN)c1 + [H] | 470.6
fluoro: CC(=O)NCCc1cccc(F)c1 | CC(=O)NCCc1c[c]cc(F)c1 + [H] | 472.2
cyclopropyl: CC(=O)NCCc1cccc(C2CC2)c1 | CC(=O)NCCc1c[c]cc(C2CC2)c1 + [H] | 470.2
methoxycarbonyl: COC(=O)c1cccc(CCNC(C)=O)c1 | COC(=O)c1c[c]cc(CCNC(C)=O)c1 + [H] | 472.0

Deprotonation enthalpy:

substituent: molecule | product | deprotonation enthalpy (kJ/mol)
formyl: C=CC(C=O)N=C=O | C=C[C-](C=O)N=C=O | 1389.7
acetyl: C=CC(N=C=O)C(C)=O | C=C[C-](N=C=O)C(C)=O | 1415.1
cyano: C=CC(C#N)N=C=O | C=C[C-](C#N)N=C=O | 1411.8
carbamoyl: C=CC(N=C=O)C(N)=O | C=C[C-](N=C=O)C(N)=O | 1436.6
carboxy: C=CC(N=C=O)C(=O)O | C=C[C-](N=C=O)C(=O)O | 1417.2
methylsulfonyl: C=CC(N=C=O)S(C)(=O)=O | C=C[C-](N=C=O)S(C)(=O)=O | 1435.8
methoxycarbonyl: C=CC(N=C=O)C(=O)OC | C=C[C-](N=C=O)C(=O)OC | 1430.4